Conformers of CC[C@@H](CCl)N=O, calculated (isolated molecules, atoms numbered as in the SMILES, hydrogens last, ±0.1 kcal/mol):

{"conformer": "1", "shape": "C1-C2-C3-C4 177°; C2-C3-C4-Cl5 -176°; C2-C3-N6-O7 111°", "delta_e_kcal_per_mol": 0.00}
{"conformer": "2", "shape": "C1-C2-C3-C4 -53°; C2-C3-C4-Cl5 -62°; C2-C3-N6-O7 -121°", "delta_e_kcal_per_mol": 0.32}
{"conformer": "3", "shape": "C1-C2-C3-C4 175°; C2-C3-C4-Cl5 -67°; C2-C3-N6-O7 110°", "delta_e_kcal_per_mol": 0.40}
{"conformer": "4", "shape": "C1-C2-C3-C4 163°; C2-C3-C4-Cl5 58°; C2-C3-N6-O7 -5°", "delta_e_kcal_per_mol": 1.01}
{"conformer": "5", "shape": "C1-C2-C3-C4 -55°; C2-C3-C4-Cl5 -166°; C2-C3-N6-O7 -112°", "delta_e_kcal_per_mol": 1.04}